Conformers (computed, isolated molecules, atoms numbered as in the SMILES, hydrogens last, ±0.4 kJ/mol)

C=CC/C=N\C(=O)CS:

conformer: shape, relative energy (kJ/mol)
1: C1-C2-C3-C4 -111°; C2-C3-C4-N5 -106°; C4-N5-C6-O7 67°; N5-C6-C8-S9 84°; C6-C8-S9-H18 68°, 0.0
2: C1-C2-C3-C4 -112°; C2-C3-C4-N5 -122°; C4-N5-C6-O7 -72°; N5-C6-C8-S9 -85°; C6-C8-S9-H18 -65°, 0.0
3: C1-C2-C3-C4 -110°; C2-C3-C4-N5 -123°; C4-N5-C6-O7 -70°; N5-C6-C8-S9 -62°; C6-C8-S9-H18 74°, 1.7
4: C1-C2-C3-C4 12°; C2-C3-C4-N5 -125°; C4-N5-C6-O7 -72°; N5-C6-C8-S9 -81°; C6-C8-S9-H18 69°, 3.3
5: C1-C2-C3-C4 111°; C2-C3-C4-N5 -86°; C4-N5-C6-O7 -76°; N5-C6-C8-S9 -163°; C6-C8-S9-H18 -36°, 3.4

CP(C)c1ccc([SiH3])[nH]1:

1: C1-P2-C4-C5 -52°, 0.0
2: C1-P2-C4-C5 -51°, 0.2
3: C1-P2-C4-C5 129°, 3.1

CC(C)(C)[C@H]1CCCNCC1:

1: C1-C2-C5-C6 -175°, 0.0
2: C1-C2-C5-C6 -58°, 2.9
3: C1-C2-C5-C6 -54°, 8.5
4: C1-C2-C5-C6 48°, 13.4
5: C1-C2-C5-C6 -176°, 18.6

O=C(O)c1cc(Cl)[nH]n1:

1: O1-C2-O3-H10 180°; O1-C2-C4-C5 0°; hydrogen bond O3-H···N9 2.11 Å, 0.0
2: O1-C2-O3-H10 0°; O1-C2-C4-C5 0°, 2.4
3: O1-C2-O3-H10 0°; O1-C2-C4-C5 179°, 5.8

Nc1nc2c(s1)OCN2/C=N/O:

1: H13-N1-C2-N3 15°; C8-N9-C10-N11 16°; C10-N11-O12-H18 180°, 0.0
2: H13-N1-C2-N3 -150°; C8-N9-C10-N11 16°; C10-N11-O12-H18 180°, 1.7
3: H13-N1-C2-N3 13°; C8-N9-C10-N11 -135°; C10-N11-O12-H18 180°, 20.9

O=[N+]([O-])c1ccc(CC=C=CBr)cc1:

1: O1-N2-C4-C5 -180°; C6-C7-C8-C9 74°; C7-C8-C9-C10 0°, 0.0
2: O1-N2-C4-C5 -1°; C6-C7-C8-C9 122°; C7-C8-C9-C10 111°, 1.8
3: O1-N2-C4-C5 0°; C6-C7-C8-C9 56°; C7-C8-C9-C10 -112°, 1.8
4: O1-N2-C4-C5 180°; C6-C7-C8-C9 101°; C7-C8-C9-C10 117°, 4.0